Calculated positions (pm), molecules relaxed and distorted. Atoms in the order of the SMILES, hydrogens last

## C#CC[C@@H]1CC[C@H](CCO)CC1

Relaxed:
atom x y z
C1 -174.5 -41.7 440.3
C2 -110.7 13.0 353.8
C3 -31.6 76.2 248.4
C4 67.1 -21.0 181.9
C5 154.5 51.9 79.7
C6 78.1 92.3 -46.2
C7 9.8 -27.7 -111.5
C8 -70.1 11.2 -235.4
C9 11.7 72.9 -347.5
O10 118.5 -10.6 -390.4
C11 -79.9 -98.1 -9.9
C12 -3.3 -139.3 115.4
H13 -230.7 -89.1 516.7
H14 -99.4 119.0 174.4
H15 24.3 159.6 291.4
H16 131.5 -59.6 261.3
H17 200.5 139.6 125.8
H18 236.3 -14.8 50.6
H19 147.5 139.1 -116.1
H20 2.3 167.6 -22.1
H21 88.3 -97.9 -142.0
H22 -148.7 81.9 -207.2
H23 -121.2 -77.8 -274.0
H24 58.8 165.2 -314.7
H25 -53.6 97.7 -431.6
H26 80.6 -91.3 -425.8
H27 -162.6 -31.4 16.7
H28 -125.5 -186.2 -55.8
H29 -70.1 -187.7 186.8
H30 72.5 -213.0 87.4

172 zJ higher:
atom x y z
C1 -178.2 -42.2 441.8
C2 -118.7 15.5 353.5
C3 -32.8 78.1 252.2
C4 63.6 -18.1 176.8
C5 153.3 54.3 81.2
C6 78.8 87.7 -43.5
C7 11.1 -29.3 -108.9
C8 -65.2 10.0 -235.1
C9 13.5 75.1 -352.5
O10 117.6 -11.6 -389.1
C11 -76.6 -96.8 -4.2
C12 -6.0 -140.7 122.3
H13 -227.8 -90.4 520.4
H14 -100.9 116.0 174.8
H15 19.4 159.4 291.0
H16 128.7 -55.9 258.1
H17 202.2 137.1 120.0
H18 235.0 -21.6 49.7
H19 145.2 140.4 -109.8
H20 -5.0 170.3 -26.2
H21 92.4 -95.1 -146.2
H22 -147.7 77.8 -214.1
H23 -129.5 -77.3 -273.7
H24 60.3 167.1 -314.9
H25 -52.0 97.5 -429.1
H26 83.0 -93.6 -429.4
H27 -164.2 -30.9 12.5
H28 -129.6 -182.2 -55.2
H29 -75.1 -197.2 191.0
H30 73.3 -211.9 86.5

## C=C[C@H](C[C@@H](C=C)SC)Oc1ccccc1

Relaxed:
atom x y z
C1 -140.9 125.8 -150.8
C2 -15.7 81.7 -143.5
C3 37.6 -1.4 -30.6
C4 130.5 78.6 59.9
C5 58.0 188.2 137.4
C6 -44.2 132.9 231.3
C7 -170.1 176.1 239.2
S8 185.1 279.5 230.7
C9 85.2 415.8 292.2
O10 118.6 -108.0 -80.0
C11 57.8 -217.3 -134.3
C12 144.6 -317.6 -177.8
C13 94.0 -434.4 -232.5
C14 -43.6 -452.8 -244.6
C15 -129.2 -352.6 -201.7
C16 -79.8 -234.3 -146.5
H17 -213.7 100.2 -74.7
H18 -174.0 188.7 -232.2
H19 56.9 107.5 -220.0
H20 -44.9 -41.8 28.7
H21 177.0 9.1 130.0
H22 210.2 122.4 -0.4
H23 10.9 258.3 68.1
H24 -9.3 54.6 297.8
H25 -239.6 134.0 310.3
H26 -206.4 254.7 174.1
H27 48.6 477.0 210.0
H28 149.9 476.1 355.5
H29 1.7 378.9 351.2
H30 251.0 -301.8 -167.4
H31 162.2 -511.4 -265.6
H32 -83.1 -543.9 -287.2
H33 -236.2 -365.2 -211.0
H34 -148.7 -157.2 -116.0

429 zJ higher:
atom x y z
C1 -146.4 125.4 -151.3
C2 -14.5 77.4 -137.0
C3 38.2 1.3 -33.3
C4 128.0 77.9 61.2
C5 58.0 191.6 141.8
C6 -45.2 130.6 236.0
C7 -167.8 170.7 242.8
S8 189.2 284.2 232.1
C9 89.7 421.1 285.2
O10 120.2 -114.5 -76.1
C11 55.8 -226.6 -132.7
C12 151.4 -319.1 -178.1
C13 92.3 -433.0 -237.1
C14 -46.8 -451.7 -246.1
C15 -127.0 -353.7 -193.4
C16 -84.1 -234.9 -154.4
H17 -210.2 101.2 -74.1
H18 -174.4 189.4 -232.2
H19 55.9 101.1 -220.8
H20 -48.9 -44.8 30.8
H21 175.8 4.7 137.5
H22 212.7 120.8 -2.5
H23 11.2 257.6 65.9
H24 -15.6 56.6 296.4
H25 -233.2 127.0 313.7
H26 -206.2 255.6 175.5
H27 51.2 477.5 214.1
H28 145.2 479.7 344.2
H29 -2.7 378.3 343.5
H30 245.1 -300.8 -167.6
H31 168.2 -509.1 -260.2
H32 -83.5 -549.7 -291.1
H33 -236.7 -365.6 -210.2
H34 -154.4 -154.0 -114.3

## COc1ccnc(OC(F)(F)F)n1

1464 zJ higher:
atom x y z
C1 -183.5 -225.8 116.2
O2 -42.9 -240.4 59.1
C3 -14.0 -137.7 18.2
C4 119.8 -170.8 -55.7
C5 193.6 -42.8 -115.1
N6 132.2 87.5 -99.3
C7 4.1 98.6 -21.1
O8 -42.1 201.5 -3.2
C9 15.7 308.6 -39.2
F10 137.8 339.4 1.7
F11 10.8 333.1 -179.0
F12 -66.6 400.2 9.0
N13 -55.0 -20.7 34.2
H14 -146.8 -175.9 219.2
H15 -251.9 -172.5 80.4
H16 -217.3 -314.7 152.5
H17 140.6 -256.7 -80.2
H18 274.5 -35.5 -159.6

Relaxed:
atom x y z
C1 -179.2 -221.7 138.5
O2 -59.0 -243.9 63.6
C3 0.6 -136.3 13.4
C4 118.2 -155.9 -60.8
C5 176.5 -42.4 -110.9
N6 126.1 81.2 -91.3
C7 16.3 84.0 -20.1
O8 -43.8 204.0 6.5
C9 11.7 319.8 -39.2
F10 132.9 340.9 9.6
F11 17.5 325.2 -171.3
F12 -67.4 417.1 2.8
N13 -51.3 -16.7 34.4
H14 -158.9 -159.3 225.1
H15 -254.3 -173.6 76.6
H16 -211.7 -320.5 168.9
H17 158.4 -254.5 -76.3
H18 267.2 -47.4 -169.5